Bonds broken and formed, calculated (isolated molecules, 298.15 K, bond dissociation enthalpies in kJ/mol, ±2 kJ/mol)

O=C(O)CC1CCC1=O + C → COC(=O)CC1CCC1=O + [H][H]; broken O-H in O=C(O)CC1CCC1=O 462.0, C-H in C 438.0; formed O-C in COC(=O)CC1CCC1=O 370.8, H-H in [H][H] 435.4; ΔH 900.0 - 806.2 = 93.8 kJ/mol